Bond dissociation enthalpies, computed (isolated molecules, 298.15 K, some bonds left out, ±0.03 eV)

COC1CC2CCSC21

bond: radicals formed; bond dissociation enthalpy (eV)
- C-O: [CH3] (methyl radical) + [O]C1CC2CCSC12; 3.601
- C-O: C[O] (methoxy radical) + [CH]1CC2CCSC12; 3.771
- C-H: COC1CC2C[CH]SC21 + [H] (hydrogen atom); 4.006
- C-H: CO[C]1CC2CCSC12 + [H] (hydrogen atom); 4.061
- C-H: [CH2]OC1CC2CCSC21 + [H] (hydrogen atom); 4.212
- C-H: COC1CC2CCS[C]21 + [H] (hydrogen atom); 4.216
- C-H: COC1CC2[CH]CSC21 + [H] (hydrogen atom); 4.255
- C-H: COC1[CH]C2CCSC21 + [H] (hydrogen atom); 4.353
- C-H: COC1C[C]2CCSC21 + [H] (hydrogen atom); 4.402

CC(=O)NC1CCN(Cc2ccccc2)C(=O)C1

- C-N: CC(=O)NC1CC[N]C(=O)C1 + [CH2]c1ccccc1 (benzyl radical); 3.568
- C-C: [CH3] (methyl radical) + O=[C]NC1CCN(Cc2ccccc2)C(=O)C1; 3.868
- C-H: CC(=O)NC1CCN([CH]c2ccccc2)C(=O)C1 + [H] (hydrogen atom); 3.872
- C-H: CC(=O)NC1C[CH]N(Cc2ccccc2)C(=O)C1 + [H] (hydrogen atom); 3.940
- C-H: CC(=O)NC1[CH]C(=O)N(Cc2ccccc2)CC1 + [H] (hydrogen atom); 4.146
- C-H: CC(=O)N[C]1CCN(Cc2ccccc2)C(=O)C1 + [H] (hydrogen atom); 4.175
- C-N: CC([NH])=O + O=C1C[CH]CCN1Cc1ccccc1; 4.216
- C-C: [CH2]N1CCC(NC(C)=O)CC1=O + [c]1ccccc1 (phenyl radical); 4.242
- C-N: C[C]=O (acetyl radical) + [NH]C1CCN(Cc2ccccc2)C(=O)C1; 4.242
- C-H: [CH2]C(=O)NC1CCN(Cc2ccccc2)C(=O)C1 + [H] (hydrogen atom); 4.310
- C-H: CC(=O)NC1[CH]CN(Cc2ccccc2)C(=O)C1 + [H] (hydrogen atom); 4.366
- N-H: CC(=O)[N]C1CCN(Cc2ccccc2)C(=O)C1 + [H] (hydrogen atom); 4.715
- C-H: CC(=O)NC1CCN(Cc2[c]cccc2)C(=O)C1 + [H] (hydrogen atom); 4.874
- C-H: CC(=O)NC1CCN(Cc2c[c]ccc2)C(=O)C1 + [H] (hydrogen atom); 4.884
- C-H: CC(=O)NC1CCN(Cc2cc[c]cc2)C(=O)C1 + [H] (hydrogen atom); 4.895

CC(C)(C)c1cncc(Cc2ccccc2)c1

- C-C: [CH3] (methyl radical) + C[C](C)c1cncc(Cc2ccccc2)c1; 3.307
- C-H: CC(C)(C)c1cncc([CH]c2ccccc2)c1 + [H] (hydrogen atom); 3.604
- C-C: [CH2]c1cncc(C(C)(C)C)c1 + [c]1ccccc1 (phenyl radical); 3.948
- C-C: CC(C)(C)c1c[c]cnc1 + [CH2]c1ccccc1 (benzyl radical); 3.960
- C-C: C[C](C)C (tert-butyl radical) + [c]1cncc(Cc2ccccc2)c1; 4.300
- C-H: [CH2]C(C)(C)c1cncc(Cc2ccccc2)c1 + [H] (hydrogen atom); 4.431
- C-H: CC(C)(C)c1[c]ncc(Cc2ccccc2)c1 + [H] (hydrogen atom); 4.575
- C-H: CC(C)(C)c1cn[c]c(Cc2ccccc2)c1 + [H] (hydrogen atom); 4.623
- C-H: CC(C)(C)c1[c]c(Cc2ccccc2)cnc1 + [H] (hydrogen atom); 4.817
- C-H: CC(C)(C)c1cncc(Cc2c[c]ccc2)c1 + [H] (hydrogen atom); 4.880
- C-H: CC(C)(C)c1cncc(Cc2[c]cccc2)c1 + [H] (hydrogen atom); 4.883
- C-H: CC(C)(C)c1cncc(Cc2cc[c]cc2)c1 + [H] (hydrogen atom); 4.897

COc1ccc(CC(=O)OOC(C)=O)cc1

- O-O: COc1ccc(CC([O])=O)cc1 + CC([O])=O; 1.504
- C-O: [CH3] (methyl radical) + CC(=O)OOC(=O)Cc1ccc([O])cc1; 2.809
- C-H: COc1ccc([CH]C(=O)OOC(C)=O)cc1 + [H] (hydrogen atom); 3.600
- C-O: COc1ccc(C[C]=O)cc1 + CC(=O)O[O]; 3.702
- C-O: COc1ccc(CC(=O)O[O])cc1 + C[C]=O (acetyl radical); 3.725
- C-H: [CH2]Oc1ccc(CC(=O)OOC(C)=O)cc1 + [H] (hydrogen atom); 4.239
- C-H: [CH2]C(=O)OOC(=O)Cc1ccc(OC)cc1 + [H] (hydrogen atom); 4.312
- C-C: COc1cc[c]cc1 + [CH2]C(=O)OOC(C)=O; 4.335
- C-O: C[O] (methoxy radical) + CC(=O)OOC(=O)Cc1cc[c]cc1; 4.421
- C-H: COc1c[c]c(CC(=O)OOC(C)=O)cc1 + [H] (hydrogen atom); 4.888
- C-H: COc1[c]cc(CC(=O)OOC(C)=O)cc1 + [H] (hydrogen atom); 4.893

CSc1ccc2cc(S(C)(=O)=O)oc2c1

- C-S: [CH3] (methyl radical) + CS(=O)(=O)c1cc2ccc([S])cc2o1; 2.935
- C-S: CSc1ccc2cc([S](=O)=O)oc2c1 + [CH3] (methyl radical); 3.177
- C-S: CSc1ccc2c[c]oc2c1 + C[S](=O)=O; 3.735
- C-S: C[S] + CS(=O)(=O)c1cc2cc[c]cc2o1; 3.776
- C-H: [CH2]Sc1ccc2cc(S(C)(=O)=O)oc2c1 + [H] (hydrogen atom); 4.090
- C-H: [CH2]S(=O)(=O)c1cc2ccc(SC)cc2o1 + [H] (hydrogen atom); 4.512
- C-H: CSc1[c]cc2cc(S(C)(=O)=O)oc2c1 + [H] (hydrogen atom); 4.921
- C-H: CSc1c[c]c2cc(S(C)(=O)=O)oc2c1 + [H] (hydrogen atom); 4.940
- C-H: CSc1[c]c2oc(S(C)(=O)=O)cc2cc1 + [H] (hydrogen atom); 4.992
- C-H: CSc1ccc2[c]c(S(C)(=O)=O)oc2c1 + [H] (hydrogen atom); 5.282

C1CC2NNCC2N1

- N-H: C1CC2[N]NCC2N1 + [H] (hydrogen atom); 3.414
- N-H: C1CC2N[N]CC2N1 + [H] (hydrogen atom); 3.446
- C-H: [CH]1CC2NNCC2N1 + [H] (hydrogen atom); 3.993
- N-H: C1CC2NNCC2[N]1 + [H] (hydrogen atom); 4.095
- C-H: C1CC2NNC[C]2N1 + [H] (hydrogen atom); 4.109
- C-H: [CH]1NNC2CCNC12 + [H] (hydrogen atom); 4.203
- C-H: C1C[C]2NNCC2N1 + [H] (hydrogen atom); 4.207
- C-H: [CH]1CNC2CNNC12 + [H] (hydrogen atom); 4.317